Calculated effects of one substituent (gas phase, 298.15 K, machine-learned potential, ±0.5 kcal/mol):

Bond dissociation enthalpy

substituent	molecule	product	bond dissociation enthalpy (kcal/mol)
amino	NCc1cccc(CCO)c1	NCc1[c]ccc(CCO)c1 + [H]	112.7
H	Cc1cccc(CCO)c1	Cc1[c]ccc(CCO)c1 + [H]	112.9
4-aminophenyl	Nc1ccc(Cc2cccc(CCO)c2)cc1	Nc1ccc(Cc2[c]ccc(CCO)c2)cc1 + [H]	112.9
ethynyl	C#CCc1cccc(CCO)c1	C#CCc1[c]ccc(CCO)c1 + [H]	112.9
fluoro	OCCc1cccc(CF)c1	OCCc1cc[c]c(CF)c1 + [H]	112.9
isopropenyl	C=C(C)Cc1cccc(CCO)c1	C=C(C)Cc1[c]ccc(CCO)c1 + [H]	112.9
hydroxy	OCCc1cccc(CO)c1	OCCc1cc[c]c(CO)c1 + [H]	113.0
2-thienyl	OCCc1cccc(Cc2cccs2)c1	OCCc1cc[c]c(Cc2cccs2)c1 + [H]	113.0
carboxymethyl	O=C(O)CCc1cccc(CCO)c1	O=C(O)CCc1[c]ccc(CCO)c1 + [H]	113.6

substituent	molecule	product	bond dissociation enthalpy (kcal/mol)
2-thienyl	CS(=O)(=O)COC(=S)Cc1cccs1	CS(=O)(=O)COC(=S)[CH]c1cccs1 + [H]	77.7
fluoro	CS(=O)(=O)COC(=S)CF	CS(=O)(=O)COC(=S)[CH]F + [H]	84.9
ethyl	CCCC(=S)OCS(C)(=O)=O	CC[CH]C(=S)OCS(C)(=O)=O + [H]	87.0
formyl	CS(=O)(=O)COC(=S)CC=O	CS(=O)(=O)COC(=S)[CH]C=O + [H]	88.7
fluoromethyl	CS(=O)(=O)COC(=S)CCF	CS(=O)(=O)COC(=S)[CH]CF + [H]	90.3
H	CC(=S)OCS(C)(=O)=O	[CH2]C(=S)OCS(C)(=O)=O + [H]	91.2

Deprotonation enthalpy

substituent	molecule	product	deprotonation enthalpy (kcal/mol)
carboxymethyl	CC(=O)NCCC(=O)O	[CH2-]C(=O)NCCC(=O)O	357.9
trifluoromethoxy	CC(=O)NCOC(F)(F)F	[CH2-]C(=O)NCOC(F)(F)F	363.3
dihydroxyboryl	CC(=O)NCB(O)O	[CH2-]C(=O)NCB(O)O	364.1
4-(trifluoromethyl)phenyl	CC(=O)NCc1ccc(C(F)(F)F)cc1	[CH2-]C(=O)NCc1ccc(C(F)(F)F)cc1	367.4
hydroxy	CC(=O)NCO	[CH2-]C(=O)NCO	368.4
4-pyridyl	CC(=O)NCc1ccncc1	[CH2-]C(=O)NCc1ccncc1	368.5
mercapto	CC(=O)NCS	[CH2-]C(=O)NCS	368.8
formyl	CC(=O)NCC=O	[CH2-]C(=O)NCC=O	369.5
acetoxy	CC(=O)NCOC(C)=O	[CH2-]C(=O)NCOC(C)=O	369.6
methoxy	COCNC(C)=O	[CH2-]C(=O)NCOC	371.6
chloromethyl	CC(=O)NCCCl	[CH2-]C(=O)NCCCl	372.3
fluoromethyl	CC(=O)NCCF	[CH2-]C(=O)NCCF	373.5
methoxycarbonyl	COC(=O)CNC(C)=O	[CH2-]C(=O)NCC(=O)OC	373.7
2-furyl	CC(=O)NCc1ccco1	[CH2-]C(=O)NCc1ccco1	373.9
propargyl	C#CCCNC(C)=O	C#CCCNC([CH2-])=O	374.0
4-aminophenyl	CC(=O)NCc1ccc(N)cc1	[CH2-]C(=O)NCc1ccc(N)cc1	374.2
aminomethyl	CC(=O)NCCN	[CH2-]C(=O)NCCN	374.4
trimethylsilyl	CC(=O)NC[Si](C)(C)C	[CH2-]C(=O)NC[Si](C)(C)C	375.6
cyclobutyl	CC(=O)NCC1CCC1	[CH2-]C(=O)NCC1CCC1	376.4
methyl	CCNC(C)=O	[CH2-]C(=O)NCC	377.7